Reaction enthalpies from bond strengths (computed, gas phase, 298.15 K, bond dissociation enthalpies in kJ/mol, ±2 kJ/mol):

O=C(CCO)OCBr + water (O) -> O=C(O)OCBr + ethanol (CCO); broken C-C in O=C(CCO)OCBr 406, O-H in water (O) 496; formed C-O in O=C(O)OCBr 470, C-H in ethanol (CCO) 426; ΔH 902 - 896 = 6 kJ/mol

O=C(CF)OCC1CC1 + methane (C) -> CCOC(=O)CF + cyclopropane (C1CC1); broken C-C in O=C(CF)OCC1CC1 416, C-H in methane (C) 438; formed C-C in CCOC(=O)CF 380, C-H in cyclopropane (C1CC1) 455; ΔH 854 - 835 = 19 kJ/mol

O=C(CF)OCO + hydrogen peroxide (OO) -> OCF + O=C(O)OCO; broken C-C in O=C(CF)OCO 383, O-O in hydrogen peroxide (OO) 210; formed C-O in OCF 432, C-O in O=C(O)OCO 472; ΔH 593 - 904 = -311 kJ/mol

O=C(CO)OCBr + hydrogen fluoride (F) -> O=C(CO)OCF + hydrogen bromide (Br); broken C-Br in O=C(CO)OCBr 284, F-H in hydrogen fluoride (F) 570; formed C-F in O=C(CO)OCF 481, Br-H in hydrogen bromide (Br) 365; ΔH 854 - 846 = 8 kJ/mol